**Bonds broken and formed, calculated (isolated molecules, 298.15 K, bond dissociation enthalpies in kJ/mol, ±2 kJ/mol)**

CC(=O)C=CS(C)(=O)=O + OO (hydrogen peroxide) → CS(=O)(=O)C=CC(=O)CO + O (water): ΔH -258.2 kJ/mol
  broken: C-H in CC(=O)C=CS(C)(=O)=O 405.8, O-O in OO (hydrogen peroxide) 209.5
  formed: C-O in CS(=O)(=O)C=CC(=O)CO 377.1, H-O in O (water) 496.4

CC(=O)C=Cc1ccc(N)cc1 + N (ammonia) → CC(=O)C=CN + Nc1ccccc1 (aniline): ΔH 6.2 kJ/mol
  broken: C-C in CC(=O)C=Cc1ccc(N)cc1 498.1, N-H in N (ammonia) 448.6
  formed: C-N in CC(=O)C=CN 465.0, C-H in Nc1ccccc1 (aniline) 475.5

CC(=O)C=Cc1cccs1 + F (hydrogen fluoride) → CC(=O)F + C=Cc1cccs1 (2-vinylthiophene): ΔH 2.5 kJ/mol
  broken: C-C in CC(=O)C=Cc1cccs1 408.7, F-H in F (hydrogen fluoride) 570.3
  formed: C-F in CC(=O)F 509.2, C-H in C=Cc1cccs1 (2-vinylthiophene) 467.3